## Geometry and vibrations (calculated, isolated molecules, Å, at the energy minimum)

### C[C@H]1CCC[C@@]2(C(N)=O)CS[C@@]12[N+](=O)[O-], C9H14N2O3S

Frequencies (harmonic, cm-1): 69, 83, 102, 137, 146, 197, 211, 220, 227, 251, 294, 316, 343, 365, 375, 389, 396, 429, 458, 509, 544, 557, 605, 616, 679, 726, 756, 773, 834, 864, 873, 888, 894, 948, 978, 986, 1006, 1039, 1073, 1084, 1095, 1129, 1152, 1174, 1180, 1221, 1221, 1256, 1278, 1310, 1326, 1368, 1372, 1382, 1386, 1397, 1413, 1414, 1482, 1486, 1494, 1501, 1506, 1513, 1609, 1631, 1761, 3022, 3034, 3034, 3050, 3068, 3079, 3083, 3085, 3102, 3106, 3148, 3152, 3594, 3724
Zero-point energy: 6.421 eV
Entropy at 298.15 K (vibrations below 60 cm^-1 counted as 60): 485.8 J/(mol K)
Rotational constants (GHz): 0.719, 0.604, 0.526

29
C[C@H]1CCC[C@@]2(C(N)=O)CS[C@@]12[N+](=O)[O-]
H 2.05 1.81 -2.11
H 2.27 -1.24 -0.04
H -4.00 0.07 0.90
N -0.55 1.94 -0.87
O -0.32 2.20 -2.04
H -0.52 -2.17 -0.88
C 1.47 -1.34 -0.78
H -1.03 1.79 2.14
H 1.89 -1.87 -1.63
H 2.84 0.27 -2.46
H -0.94 -1.90 1.61
H 2.98 0.97 -0.86
S 1.19 1.55 1.19
C 0.27 0.81 -0.20
C 2.30 0.83 -1.70
C 0.31 -2.10 -0.17
C -0.34 0.96 2.01
H -2.87 0.54 2.10
C -0.15 -1.37 1.08
N -3.06 0.05 1.24
C -2.08 -0.05 0.30
C -0.66 0.06 0.80
O -1.37 2.51 -0.17
H -0.16 0.44 2.94
H 0.70 -1.29 1.76
C 1.07 0.06 -1.26
O -2.30 -0.33 -0.87
H 0.39 -0.06 -2.11
H 0.61 -3.11 0.09

### CC[C@H]1O[C@H]1[C@H]1CO1, C6H10O2

Frequencies (harmonic, cm-1): 57, 78, 144, 191, 234, 297, 332, 420, 497, 588, 756, 808, 841, 865, 887, 951, 962, 1029, 1061, 1088, 1115, 1143, 1159, 1168, 1189, 1218, 1281, 1294, 1308, 1335, 1354, 1418, 1449, 1481, 1508, 1511, 1520, 1546, 3042, 3043, 3095, 3108, 3110, 3122, 3128, 3130, 3169, 3206
Zero-point energy: 4.168 eV
Entropy at 298.15 K (vibrations below 60 cm^-1 counted as 60): 378.2 J/(mol K)
Rotational constants (GHz): 5.226, 1.074, 0.985

18
CC[C@H]1O[C@H]1[C@H]1CO1
H -1.60 -1.45 0.76
H -0.06 -0.05 2.07
H -0.21 -2.48 -2.62
H 0.92 1.03 -0.63
H -0.73 -3.11 -0.98
O -1.42 0.66 0.62
H -0.51 -0.11 -1.81
H 1.47 2.04 2.21
O -1.99 -1.63 -1.82
C 1.31 2.19 1.14
C -0.90 -0.93 -1.21
C -0.74 -2.30 -1.69
C 1.07 0.87 0.43
C -1.05 -0.67 0.24
H 2.19 2.70 0.74
C -0.13 0.17 1.01
H 0.45 2.85 1.02
H 1.94 0.21 0.55

### CC[C@H]1O[C@@H]1[C@H]1CO1, C6H10O2

Frequencies (harmonic, cm-1): 59, 94, 135, 162, 232, 285, 366, 414, 452, 553, 758, 831, 856, 878, 909, 943, 971, 1045, 1068, 1094, 1114, 1148, 1159, 1171, 1185, 1210, 1266, 1278, 1296, 1324, 1356, 1418, 1444, 1482, 1508, 1513, 1523, 1552, 3042, 3043, 3086, 3111, 3114, 3120, 3129, 3131, 3145, 3212
Zero-point energy: 4.165 eV
Entropy at 298.15 K (vibrations below 60 cm^-1 counted as 60): 378.6 J/(mol K)
Rotational constants (GHz): 7.072, 0.938, 0.886

18
CC[C@H]1O[C@@H]1[C@H]1CO1
H -0.02 0.59 -3.87
O -0.73 1.01 0.16
H -0.26 -0.42 4.20
C 0.24 -0.21 2.06
C 0.10 -0.19 -1.85
C 0.17 0.95 -2.86
H -1.07 -1.06 0.54
H -0.57 1.71 -2.62
O 0.64 -1.48 2.59
H 1.32 0.75 -0.27
C -0.46 -0.80 3.20
H 1.16 1.41 -2.85
C -0.35 -0.26 0.70
H 0.94 0.60 2.23
H -0.88 -0.67 -1.88
H 0.84 -0.96 -2.09
C 0.35 0.29 -0.45
H -1.43 -1.26 3.04